Reaction enthalpies from bond strengths (calculated, gas phase, 298.15 K, bond dissociation enthalpies in kJ/mol, machine-learned potential, ±3 kJ/mol)

C=CC(CC)NC=Cc1ccco1 + chlorine, ClCl -> hydrogen chloride, Cl + C=CC(CC)NC=Cc1cc(Cl)co1
Broken: H-C in C=CC(CC)NC=Cc1ccco1 501, Cl-Cl in chlorine, ClCl 242
Formed: H-Cl in hydrogen chloride, Cl 431, C-Cl in C=CC(CC)NC=Cc1cc(Cl)co1 425
ΔH = 743 - 856 = -113 kJ/mol